Geometry, calculated (gas phase, Å, at the energy minimum)

30
C13H16O
H -2.23 -0.83 -3.70
H -1.44 -2.51 -0.38
C -1.04 0.27 -2.23
H -0.18 0.34 -2.91
H 1.13 -1.17 -1.35
H -2.82 -0.92 -2.04
H -0.58 1.70 4.15
H -1.20 1.81 1.77
O -1.09 -3.03 -3.35
H 0.62 -1.35 0.32
H 1.23 1.33 -1.03
C 0.75 1.26 1.05
C 0.34 1.30 -0.40
C -1.92 -0.90 -2.66
H 2.78 0.71 0.67
C -1.20 -2.22 -2.47
H 3.41 0.60 3.05
H -0.05 -3.35 -1.09
C 2.40 0.86 2.78
H 1.73 1.09 4.81
C -0.61 -2.42 -1.09
H -0.23 2.21 -0.59
C -0.19 1.54 2.05
C 0.16 1.48 3.39
H -1.60 1.20 -2.32
C 0.25 -1.22 -0.69
C 2.04 0.93 1.43
C -0.52 0.10 -0.81
H -1.38 0.05 -0.13
C 1.46 1.14 3.76
SMILES: O=C1CCC(Cc2ccccc2)CC1

30
C13H15BrO
C 0.02 -1.66 3.29
H 1.32 0.38 -4.18
C -0.83 -0.84 4.02
H -0.96 1.58 -1.02
C 0.47 0.15 1.74
H 1.33 -1.82 1.60
C -0.38 0.96 2.48
H 0.19 -2.68 3.60
C 0.54 0.06 -0.79
C 1.15 0.65 0.49
H -1.68 1.12 4.18
C -0.68 0.25 -3.45
H -1.32 -1.21 4.90
H -1.55 -1.19 -2.16
C -1.03 0.48 3.61
C -0.91 0.49 -0.97
C 0.81 -0.03 -3.31
C -1.52 -0.10 -2.25
C 0.67 -1.17 2.16
H 0.58 -1.03 -0.72
H -2.53 0.26 -2.42
O -1.12 0.78 -4.44
H 2.41 0.18 -1.89
Br 1.05 -1.97 -3.45
H -1.51 0.18 -0.11
H 2.21 0.39 0.53
C 1.37 0.49 -2.00
H 1.08 1.74 0.45
H -0.54 1.99 2.17
H 1.36 1.59 -2.06
SMILES: O=C1CC[C@H](Cc2ccccc2)C[C@H]1Br